Computed effects of one substituent (gas phase, 298.15 K, from a machine-learned potential, ±0.02 eV)

**Addition of hydrogen cyanide to the carbonyl group with C#N**

substituent	molecule	product	reaction enthalpy (eV)
methoxymethyl	C#CCC(C=O)COC	C#CCC(COC)C(O)C#N	-0.686
amino	C#CCC(N)C=O	C#CCC(N)C(O)C#N	-0.739
4-fluorophenyl	C#CCC(C=O)c1ccc(F)cc1	C#CCC(c1ccc(F)cc1)C(O)C#N	-0.623
4-methoxyphenyl	C#CCC(C=O)c1ccc(OC)cc1	C#CCC(c1ccc(OC)cc1)C(O)C#N	-0.638
H	C#CCCC=O	C#CCCC(O)C#N	-0.593
fluoromethyl	C#CCC(C=O)CF	C#CCC(CF)C(O)C#N	-0.634
methoxy	C#CCC(C=O)OC	C#CCC(OC)C(O)C#N	-0.735

**Bond dissociation enthalpy**

substituent	molecule	product	bond dissociation enthalpy (eV)
methylthio	COCOC(=O)C(O)SC	COC[O] + CSC(O)[C]=O	4.252
hydroxymethyl	COCOC(=O)C(O)CO	COC[O] + O=[C]C(O)CO	4.297
amino	COCOC(=O)C(N)O	COC[O] + NC(O)[C]=O	4.281
cyclopropyl	COCOC(=O)C(O)C1CC1	COC[O] + O=[C]C(O)C1CC1	4.287
fluoro	COCOC(=O)C(O)F	COC[O] + O=[C]C(O)F	4.289
methyl	COCOC(=O)C(C)O	COC[O] + CC(O)[C]=O	4.249
hydroxy	COCOC(=O)C(O)O	COC[O] + O=[C]C(O)O	4.245
methylsulfonyl	COCOC(=O)C(O)S(C)(=O)=O	COC[O] + CS(=O)(=O)C(O)[C]=O	4.362

substituent	molecule	product	bond dissociation enthalpy (eV)
formyl	O=CCc1cccc(C(=O)OO)c1	O=CCc1[c]c(C(=O)OO)ccc1 + [H]	4.942
acetamido	CC(=O)NCc1cccc(C(=O)OO)c1	CC(=O)NCc1[c]c(C(=O)OO)ccc1 + [H]	4.924
H	Cc1cccc(C(=O)OO)c1	Cc1[c]c(C(=O)OO)ccc1 + [H]	4.933
acetoxy	CC(=O)OCc1cccc(C(=O)OO)c1	CC(=O)OCc1[c]c(C(=O)OO)ccc1 + [H]	4.947
fluoro	O=C(OO)c1cccc(CF)c1	O=C(OO)c1[c]c(CF)ccc1 + [H]	4.939
tert-butyl	CC(C)(C)Cc1cccc(C(=O)OO)c1	CC(C)(C)Cc1[c]c(C(=O)OO)ccc1 + [H]	4.922
ethynyl	C#CCc1cccc(C(=O)OO)c1	C#CCc1[c]c(C(=O)OO)ccc1 + [H]	4.932
nitro	O=C(OO)c1cccc(C[N+](=O)[O-])c1	O=C(OO)c1[c]c(C[N+](=O)[O-])ccc1 + [H]	4.971